Bonds broken and formed, computed (gas phase, 298.15 K, bond dissociation enthalpies in kJ/mol, machine-learned potential, ±2 kJ/mol)

CCC(C)CCCO + bromine (BrBr) -> bromoethane (CCBr) + CC(Br)CCCO
Broken: C-C in CCC(C)CCCO 360.8, Br-Br in bromine (BrBr) 192.5
Formed: C-Br in bromoethane (CCBr) 296.5, C-Br in CC(Br)CCCO 301.6
ΔH = 553.3 - 598.1 = -44.8 kJ/mol

CSc1ccc(C#N)s1 + chloromethane (CCl) -> acetonitrile (CC#N) + CSc1ccc(Cl)s1
Broken: C-C in CSc1ccc(C#N)s1 568.0, C-Cl in chloromethane (CCl) 349.7
Formed: C-C in acetonitrile (CC#N) 511.7, C-Cl in CSc1ccc(Cl)s1 405.3
ΔH = 917.7 - 917.0 = 0.7 kJ/mol